A distorted molecule, calculated forces (kJ/mol/nm, ±9) and positions (nm). Atoms in the order of the SMILES, hydrogens last

C=C(C)/C=C/CB(O)O:

Energy above the relaxed shape: 225.0 kJ/mol

atom,Fx (kJ/mol/nm),Fy (kJ/mol/nm),Fz (kJ/mol/nm),x (nm),y (nm),z (nm)
C1,-2859,77,413,-0.2217,0.0211,-0.2064
C2,-4064,1246,3291,-0.0924,0.0265,-0.1702
C3,1291,4042,-68,0.0127,0.0255,-0.2686
C4,4750,-1697,-775,-0.0801,0.0567,-0.0191
C5,-4285,697,-857,0.0512,0.0573,0.0358
C6,1851,-2407,-844,0.0748,0.0690,0.1831
B7,-410,1935,897,0.1127,-0.0857,0.2383
O8,-515,-11,-1458,0.1782,-0.0786,0.3604
O9,-1574,2178,-3678,0.0679,-0.2063,0.1885
H10,2851,-217,-893,-0.3224,0.0308,-0.1410
H11,259,-168,-418,-0.2524,0.0117,-0.3092
H12,1222,-832,-774,0.0778,-0.0513,-0.2365
H13,-758,-2590,-288,0.0677,0.1343,-0.2548
H14,448,-848,648,-0.0272,0.0330,-0.3717
H15,-742,516,-190,-0.1607,0.0393,0.0495
H16,1125,296,377,0.1217,0.0400,-0.0429
H17,-38,-206,-135,0.1562,0.1367,0.2108
H18,-908,280,112,-0.0104,0.0977,0.2400
H19,402,-1150,955,0.1803,-0.1683,0.3882
H20,1955,-1142,3686,0.0163,-0.1789,0.0930